## Isomers, computed (isolated molecules, 298.15 K, ±0.015 eV)

### C4H9NO3

| isomer | ΔH relative to the lowest isomer listed (eV) |
| --- | --- |
| COCC(=O)OCN | 1.095 |
| NC(=O)[C@@H](O)CCO | 0.190 |
| CCNC(=O)OCO | 0.000 |

### C15H20N2O5S2

| isomer | ΔH relative to the lowest isomer listed (eV) |
| --- | --- |
| O=Cc1ccc(OCNS(=O)(=O)[C@@H]2CCCCCS2)c(/C=N\O)c1 | 0.285 |
| O=Cc1ccc(OCNS(=O)(=O)[C@@H]2CCCCCS2)c(/C=N/O)c1 | 0.000 |